**Calculated bonds broken and formed (gas phase, 298.15 K, bond dissociation enthalpies in kcal/mol, from a machine-learned potential, ±0.6 kcal/mol)**

CC(=O)c1cc2ccc(C=O)cc2o1 + hydrogen fluoride (F) -> CC(=O)F + O=Cc1ccc2ccoc2c1
Broken: C-C in CC(=O)c1cc2ccc(C=O)cc2o1 105.3, F-H in hydrogen fluoride (F) 136.3
Formed: C-F in CC(=O)F 121.7, C-H in O=Cc1ccc2ccoc2c1 119.6
ΔH = 241.6 - 241.3 = 0.3 kcal/mol

CC(=O)c1cc2ccc(S(C)(=O)=O)cc2o1 + hydrogen chloride (Cl) -> CS(=O)(=O)c1ccc2cc(C(=O)CCl)oc2c1 + hydrogen ([H][H])
Broken: C-H in CC(=O)c1cc2ccc(S(C)(=O)=O)cc2o1 95.8, Cl-H in hydrogen chloride (Cl) 103.0
Formed: C-Cl in CS(=O)(=O)c1ccc2cc(C(=O)CCl)oc2c1 73.8, H-H in hydrogen ([H][H]) 104.1
ΔH = 198.8 - 177.9 = 20.9 kcal/mol